## Calculated proton affinities (gas phase, 298.15 K, machine-learned potential, ±2 kJ/mol)

### COC1CCC(NO)C1

ion formed: atom, proton affinity (kJ/mol)
COC1CCC([NH2+]O)C1: N, 940

### COC1CCC(NO)C1C(C)(C)C

COC1CCC([NH2+]O)C1C(C)(C)C: N, 947
C[OH+]C1CCC(NO)C1C(C)(C)C: O, 895

### COC1CCC(S)CC1O

C[OH+]C1CCC(S)CC1O: O, 849
COC1CCC(S)CC1[OH2+]: O, 833
COC1CCC([SH2+])CC1O: S, 815

### COC1CCC1(C=NO)NO

COC1CCC1(C=NO)[NH2+]O: N, 928
COC1CCC1(C=[NH+]O)NO: N, 910
C[OH+]C1CCC1(C=NO)NO: O, 883
COC1CCC1(C=NO)N[OH2+]: O, 879